**Isomers (calculated, gas phase, 298.15 K, machine-learned potential, ±0.6 kcal/mol)**

C10H15N7O2S:

isomer: enthalpy above the lowest of these (kcal/mol)
C[C@@H](CCCO)c1cnc(NC(=O)Nc2nnns2)[nH]1: 0.0
NNC[C@@H](c1ccc(N)c(S(N)(=O)=O)c1)c1nnc[nH]1: 22.1

C11H10O:

C#Cc1cc(C=C)cc(OC)c1: 28.7
C#Cc1cc(C)cc(C(C)=O)c1: 2.1
CC#Cc1ccc(C(C)=O)cc1: 0.0
C#CCc1ccc([C@@H]2CO2)cc1: 36.8
C#CCc1ccc(C(C)=O)cc1: 7.2

C12H13NO3:

C=C(/C=C/c1ccc([N+](=O)[O-])cc1)CCO: 64.5
CC(=O)ON1C[C@@H](c2ccccc2)CC1=O: 0.0

C8H12ClN3:

Cl[C@@H]1CCCc2n[nH]nc2CC1: 18.6
CN(C)c1ccc(Cl)c(CN)n1: 14.6
CC(C)c1nccc([C@@H](N)Cl)n1: 0.0